Electron affinities of radicals, computed (gas phase, 298.15 K, ±1.9 kJ/mol)

| radical | anion | electron affinity (kJ/mol) |
| --- | --- | --- |
| C[C](C#N)CC(C)(C)C | C[C-](C#N)CC(C)(C)C | 122.7 |
| C[C](C#N)CC(F)(F)F | C[C-](C#N)CC(F)(F)F | 167.6 |
| C[C](C#N)CC(N)=O | C[C-](C#N)CC(N)=O | 165.6 |
| CC(C#N)[CH]C(N)=O | CC(C#N)[CH-]C(N)=O | 203.7 |
| CC(C#N)CC([NH])=O | CC(C#N)CC([NH-])=O | 325.7 |
| C[C](C#N)CC1CC1 | C[C-](C#N)CC1CC1 | 119.3 |
| C[C](C#N)CN(C)C | C[C-](C#N)CN(C)C | 134.9 |
| CC(C#N)C[S] | CC(C#N)C[S-] | 250.1 |
| C[C](C)C(=O)N=[N+]=[N-] | C[C-](C)C(=O)N=[N+]=[N-] | 186.2 |
| CC(C)C(C)[CH]C#N | CC(C)C(C)[CH-]C#N | 138.4 |